## Conformers, calculated (gas phase, atoms numbered as in the SMILES, hydrogens last, ±0.4 kJ/mol)

### CO[C@H](O[C@H]1CC[C@@H]2OCCCC[C@H]2SC1)n1ccnc1N

conformer: shape, energy above the lowest (kJ/mol)
1: C1-O2-C3-O4 49°; O2-C3-O4-C5 76°; C3-O4-C5-C6 68°; O2-C3-N17-C18 -26°; N20-C21-N22-H46 15°; hydrogen bond N22-H···O4 2.18 Å, 0.0
2: C1-O2-C3-O4 60°; O2-C3-O4-C5 74°; C3-O4-C5-C6 84°; O2-C3-N17-C18 120°; N20-C21-N22-H46 -137°, 3.1
3: C1-O2-C3-O4 51°; O2-C3-O4-C5 88°; C3-O4-C5-C6 160°; O2-C3-N17-C18 -31°; N20-C21-N22-H46 15°; hydrogen bond N22-H···O4 2.18 Å, 5.7
4: C1-O2-C3-O4 -65°; O2-C3-O4-C5 146°; C3-O4-C5-C6 64°; O2-C3-N17-C18 92°; N20-C21-N22-H46 0°, 6.1
5: C1-O2-C3-O4 68°; O2-C3-O4-C5 69°; C3-O4-C5-C6 82°; O2-C3-N17-C18 -75°; N20-C21-N22-H46 -146°; hydrogen bond N22-H···O4 2.12 Å, 6.3

### CO[C@H](O[C@H]1CC[C@@H]2OCCCC[C@@H]2SC1)n1ccnc1N

1: C1-O2-C3-O4 -67°; O2-C3-O4-C5 -60°; C3-O4-C5-C6 139°; O2-C3-N17-C18 14°; N20-C21-N22-H46 6°, 0.0
2: C1-O2-C3-O4 -67°; O2-C3-O4-C5 -57°; C3-O4-C5-C6 145°; O2-C3-N17-C18 12°; N20-C21-N22-H46 132°, 7.8
3: C1-O2-C3-O4 -158°; O2-C3-O4-C5 61°; C3-O4-C5-C6 44°; O2-C3-N17-C18 4°; N20-C21-N22-H46 4°, 9.6
4: C1-O2-C3-O4 -64°; O2-C3-O4-C5 -66°; C3-O4-C5-C6 140°; O2-C3-N17-C18 -158°; N20-C21-N22-H46 147°; hydrogen bond N22-H···O2 2.13 Å, 10.5
5: C1-O2-C3-O4 -63°; O2-C3-O4-C5 162°; C3-O4-C5-C6 82°; O2-C3-N17-C18 -125°; N20-C21-N22-H46 149°, 12.4

### O=[N+]([O-])[C@H]1CCC=C1CCO

1: O1-N2-C4-C5 104°; C7-C8-C9-C10 106°; C8-C9-C10-O11 -61°; C9-C10-O11-H22 73°; hydrogen bond O11-H···O3 2.16 Å, 0.0
2: O1-N2-C4-C5 162°; C7-C8-C9-C10 -125°; C8-C9-C10-O11 -61°; C9-C10-O11-H22 -41°; hydrogen bond O11-H···O1 2.28 Å, 1.2
3: O1-N2-C4-C5 156°; C7-C8-C9-C10 -107°; C8-C9-C10-O11 63°; C9-C10-O11-H22 -50°, 4.6
4: O1-N2-C4-C5 89°; C7-C8-C9-C10 123°; C8-C9-C10-O11 68°; C9-C10-O11-H22 -163°, 4.8
5: O1-N2-C4-C5 -28°; C7-C8-C9-C10 -14°; C8-C9-C10-O11 -66°; C9-C10-O11-H22 53°, 8.1

### c1cc2cc(Nc3nnc[nH]3)ccc2cn1

1: C4-C5-N6-C7 -2°; C5-N6-C7-N8 137°, 0.0
2: C4-C5-N6-C7 0°; C5-N6-C7-N8 0°, 2.4
3: C4-C5-N6-C7 -175°; C5-N6-C7-N8 -132°, 3.9
4: C4-C5-N6-C7 179°; C5-N6-C7-N8 0°, 6.1

### C=C[C@H](C=O)CCOC

1: C1-C2-C3-C4 -113°; C2-C3-C4-O5 -118°; C2-C3-C6-C7 -63°; C3-C6-C7-O8 -59°; C6-C7-O8-C9 179°, 0.0
2: C1-C2-C3-C4 -107°; C2-C3-C4-O5 -110°; C2-C3-C6-C7 -173°; C3-C6-C7-O8 58°; C6-C7-O8-C9 179°, 0.9
3: C1-C2-C3-C4 114°; C2-C3-C4-O5 93°; C2-C3-C6-C7 -174°; C3-C6-C7-O8 -64°; C6-C7-O8-C9 174°, 3.0
4: C1-C2-C3-C4 24°; C2-C3-C4-O5 -116°; C2-C3-C6-C7 -167°; C3-C6-C7-O8 59°; C6-C7-O8-C9 180°, 3.1
5: C1-C2-C3-C4 -106°; C2-C3-C4-O5 -112°; C2-C3-C6-C7 -171°; C3-C6-C7-O8 174°; C6-C7-O8-C9 177°, 6.8

### C=Cc1cc2ccc(SC)cc2o1

1: C1-C2-C3-C4 180°; C7-C8-S9-C10 179°, 0.0
2: C1-C2-C3-C4 -180°; C7-C8-S9-C10 -65°, 3.9
3: C1-C2-C3-C4 3°; C7-C8-S9-C10 180°, 7.1
4: C1-C2-C3-C4 1°; C7-C8-S9-C10 -65°, 10.8